**Computed geometry and vibrations of C(=C\[C@]12CCOC[C@@H]1CCCO2)/c1c[nH]nn1, C12H17N3O2 (isolated molecules, Å, at the energy minimum)**

34
C(=C\[C@]12CCOC[C@@H]1CCCO2)/c1c[nH]nn1
C -1.133 -0.636 -1.542
C 2.607 0.987 3.195
N 3.009 0.083 4.114
O 0.012 1.480 -1.319
C 0.867 -0.188 -2.904
C -0.711 0.490 -0.589
H -1.736 1.925 0.649
C -2.094 -1.593 -0.855
O -3.243 -0.909 -0.390
H -2.445 -0.325 1.424
C -2.910 0.116 0.534
H -0.209 -2.069 -2.869
H -2.484 1.630 -0.932
H 3.661 0.192 4.870
N 2.414 -1.104 3.928
C 0.101 -0.018 0.584
C 0.955 0.756 1.261
C 0.089 -1.281 -2.175
C -1.987 1.156 -0.084
H 0.717 -1.743 -1.408
H -2.449 -2.339 -1.564
H 0.270 0.179 -3.742
H 1.805 -0.571 -3.309
H 1.904 0.646 -1.215
H -0.037 -1.039 0.915
H 1.594 1.813 -2.509
H -1.609 -2.122 -0.025
H -3.853 0.567 0.833
H -1.704 -0.143 -2.336
C 1.175 0.968 -1.965
H 2.967 1.999 3.171
H 1.113 1.780 0.944
C 1.714 0.295 2.412
N 1.630 -0.982 2.901

Harmonic vibrations (cm^-1): 32, 49, 68, 102, 147, 164, 185, 230, 250, 313, 317, 327, 372, 380, 416, 437, 460, 500, 541, 552, 567, 574, 632, 682, 728, 730, 792, 817, 847, 859, 869, 893, 904, 924, 971, 982, 992, 1004, 1010, 1036, 1038, 1053, 1060, 1086, 1127, 1129, 1131, 1140, 1152, 1199, 1216, 1219, 1229, 1242, 1258, 1270, 1296, 1314, 1325, 1330, 1335, 1343, 1357, 1366, 1375, 1383, 1389, 1401, 1418, 1424, 1482, 1487, 1497, 1497, 1508, 1512, 1518, 1576, 1713, 2994, 2998, 3018, 3019, 3027, 3036, 3046, 3072, 3088, 3094, 3102, 3106, 3113, 3165, 3181, 3288, 3675
Zero-point energy: 760.1 kJ/mol
Entropy at 298.15 K (vibrations below 60 cm^-1 counted as 60): 496.5 J/(mol K)
Rotational constants (GHz): 0.763, 0.289, 0.253